Calculated conformers (gas phase, atoms numbered as in the SMILES, hydrogens last, machine-learned potential, ±0.1 kcal/mol)

**NCCOCB(O)O**

conformer,shape,energy above the lowest (kcal/mol)
1,H9-N1-C2-C3 53°; N1-C2-C3-O4 -63°; C2-C3-O4-C5 176°; C3-O4-C5-B6 176°; O4-C5-B6-O7 177°; hydrogen bond O8-H···O4 2.16 Å,0.00
2,H9-N1-C2-C3 -58°; N1-C2-C3-O4 179°; C2-C3-O4-C5 -178°; C3-O4-C5-B6 179°; O4-C5-B6-O7 -179°; hydrogen bond O8-H···O4 2.15 Å,0.88
3,H9-N1-C2-C3 72°; N1-C2-C3-O4 -178°; C2-C3-O4-C5 179°; C3-O4-C5-B6 179°; O4-C5-B6-O7 -1°; hydrogen bond O7-H···O4 2.14 Å,0.99

**C=C/C=C/C=N/OC(C)=O**

conformer,shape,energy above the lowest (kcal/mol)
1,C1-C2-C3-C4 180°; C3-C4-C5-N6 180°; C5-N6-O7-C8 -180°; N6-O7-C8-C9 0°,0.00
2,C1-C2-C3-C4 -180°; C3-C4-C5-N6 -180°; C5-N6-O7-C8 -180°; N6-O7-C8-C9 180°,0.30
3,C1-C2-C3-C4 180°; C3-C4-C5-N6 -180°; C5-N6-O7-C8 -179°; N6-O7-C8-C9 -179°,0.53
4,C1-C2-C3-C4 180°; C3-C4-C5-N6 1°; C5-N6-O7-C8 -180°; N6-O7-C8-C9 179°,3.06
5,C1-C2-C3-C4 -180°; C3-C4-C5-N6 2°; C5-N6-O7-C8 180°; N6-O7-C8-C9 -1°,3.06

**C=C/C=C\C=N\OC(C)=O**

conformer,shape,energy above the lowest (kcal/mol)
1,C1-C2-C3-C4 -179°; C3-C4-C5-N6 179°; C5-N6-O7-C8 180°; N6-O7-C8-C9 0°,0.00
2,C1-C2-C3-C4 180°; C3-C4-C5-N6 180°; C5-N6-O7-C8 -180°; N6-O7-C8-C9 -180°,0.34
3,C1-C2-C3-C4 180°; C3-C4-C5-N6 1°; C5-N6-O7-C8 -180°; N6-O7-C8-C9 -178°,2.08
4,C1-C2-C3-C4 179°; C3-C4-C5-N6 -2°; C5-N6-O7-C8 180°; N6-O7-C8-C9 0°,2.53
5,C1-C2-C3-C4 44°; C3-C4-C5-N6 -175°; C5-N6-O7-C8 179°; N6-O7-C8-C9 -1°,2.87